Computed positions (Å), relaxed molecules. Atoms in no particular order

atom x y z
H1 -1.546 1.184 1.586
H2 2.854 0.444 -1.981
H3 -2.037 -2.736 1.964
C4 -1.640 -1.321 0.500
C5 1.024 -1.862 2.788
H6 0.547 -0.385 -3.620
H7 2.199 -1.405 4.478
C8 1.025 1.552 -1.236
C9 2.316 -1.768 3.458
C10 1.909 0.870 -2.305
H11 -2.616 -1.409 0.038
C12 -2.081 1.544 -0.418
H13 2.975 -1.083 2.928
H14 -0.619 1.594 -2.670
H15 -2.616 2.664 1.275
H16 1.056 2.635 -1.156
C17 -1.305 -2.044 1.578
H18 -2.027 -0.174 -1.684
H19 -2.620 2.187 -1.107
H20 2.086 1.531 -3.153
C21 -0.204 0.913 -1.923
C22 -0.044 -1.943 2.228
H23 1.180 1.109 -0.254
C24 -1.338 0.406 -1.056
O25 -0.775 -0.463 -0.080
C26 0.746 -0.107 -2.588
H27 2.801 -2.742 3.499
C28 -2.080 1.811 0.885
H29 0.828 -1.002 -1.974

SMILES: C=C[C@H](O/C=C\C#CC)C1CCC1

---

atom x y z
H1 2.710 -2.674 -0.913
H2 0.558 1.019 0.865
O3 0.420 -1.854 -1.747
H4 -2.321 0.610 -1.568
C5 -1.260 2.668 1.819
O6 2.444 0.344 -0.246
H7 -2.056 3.303 2.179
H8 -2.481 1.568 0.512
C9 0.556 -0.953 -0.938
F10 -2.771 -0.900 -0.324
C11 1.965 -0.762 -0.356
C12 -1.482 1.720 0.900
H13 -1.748 -1.005 -2.054
C14 -0.558 -0.070 -0.545
C15 -0.414 0.869 0.415
C16 -1.874 -0.320 -1.220
H17 2.172 -2.566 0.749
H18 3.710 -1.791 0.284
H19 -0.270 2.825 2.228
C20 2.701 -2.028 -0.037

SMILES: C=C/C=C(\CF)C(=O)C(C)=O

---

atom x y z
C1 0.046 -0.482 -1.524
H2 -1.247 2.040 0.473
H3 1.659 -0.955 1.509
H4 2.043 0.234 0.270
C5 -0.470 1.385 0.081
H6 -1.853 -0.122 -0.576
H7 -1.445 1.060 -1.808
C8 -1.029 0.462 -0.996
C9 0.170 0.589 1.227
H10 -0.087 -1.941 0.053
N11 -1.680 -0.759 2.514
H12 1.462 -1.936 -0.773
C13 1.238 -0.374 0.689
H14 0.309 2.021 -0.348
H15 0.626 1.277 1.940
H16 -0.377 -1.152 -2.274
H17 0.825 0.102 -2.022
C18 -0.861 -0.158 1.961
C19 0.671 -1.290 -0.391

SMILES: N#CC1CCCCC1